Calculated enthalpies of isomers (gas phase, 298.15 K)

C8H13PS2 (±2 kJ/mol)

isomer: relative enthalpy (kJ/mol)
CP(C)CSCc1cccs1: 4
Cc1cscc1SCP(C)C: 0

C10H10OS (±2 kJ/mol)

C#C[C@@H](CC=O)Cc1cccs1: 172
O=CC/C=C/c1cccc(S)c1: 36
CC(=O)CC(=S)c1ccccc1: 0
S/C=C\C=C/Oc1ccccc1: 94
O[C@H]1C=C[C@@H](c2cccs2)C=C1: 76
O=Cc1cccc(/C=C/CS)c1: 22
CC#CCO/C=C/c1cccs1: 230
C=C[C@@H]1Sc2c(OC)cccc21: 132

C8H13NO2 (±0.9 kJ/mol)

O=[N+]([O-])[C@@H]1C[C@@H]2CCCC[C@H]21: 23
O=[N+]([O-])[C@@H]1C[C@@H]2CCCC[C@@H]21: 1
O=[N+]([O-])[C@@H]1C[C@H]2CCCC[C@H]21: 0
O=[N+]([O-])[C@@H]1C[C@H]2CCCC[C@@H]21: 29

C19H26N4S (±4 kJ/mol)

CN[C@@H]1c2ncsc2C[C@H]1CCC[C@@H]1CCCc2nnccc2C1: 136
CN[C@@H]1CCc2c(Nc3cc(SC)cc(C)c3CN)ccc(N)c21: 0

C17H21NO2 (±4 kJ/mol)

CC[C@@H](C)c1ccc(C#C[C@H]2C[C@H]2C(N)=O)c(OC)c1: 155
C(=N/OCCc1occ2ccccc12)/C1CCCCC1: 188
O=C(N[C@@H]1CCC[C@H]1C(=O)CC1CC1)c1ccccc1: 0
C[C@@H](COc1ccc2cccnc2c1)OC1(C)CCC1: 74
O=C([C@H]1Cc2ccccc21)[C@@H]1OCN[C@@H]2CCCC[C@H]21: 82
COc1ccc(O[C@@H](c2ccccn2)C(C)C)c(C)c1: 23

C8H10O4 (±0.9 kJ/mol)

CC(=O)[C@@H]1C[C@H](C(C)=O)OC1=O: 0
CC(=O)[C@@H]1C[C@@H](C(C)=O)OC1=O: 0